Deprotonation enthalpies of NC(=O)C1C2CC21, computed (gas phase, 298.15 K, machine-learned potential, ±1.8 kJ/mol):

ion formed: atom | deprotonation enthalpy (kJ/mol)
[NH-]C(=O)C1C2CC21: N | 1499
NC(=O)[C-]1C2CC12: C | 1607